## Conformers (calculated, isolated molecules, atoms numbered as in the SMILES, hydrogens last, machine-learned potential, ±0.004 eV)

### C=C(C)C[C@@](N)(O)CC#N

conformer,shape,ΔE (eV)
1,C1-C2-C4-C5 -89°; C2-C4-C5-N6 -64°; C4-C5-N6-H18 178°; C4-C5-O7-H20 -52°; C4-C5-C8-C9 65°,0.000
2,C1-C2-C4-C5 -84°; C2-C4-C5-N6 -60°; C4-C5-N6-H18 62°; C4-C5-O7-H20 -56°; C4-C5-C8-C9 176°,0.036
3,C1-C2-C4-C5 86°; C2-C4-C5-N6 -178°; C4-C5-N6-H18 57°; C4-C5-O7-H20 44°; C4-C5-C8-C9 55°,0.038
4,C1-C2-C4-C5 -84°; C2-C4-C5-N6 -61°; C4-C5-N6-H18 59°; C4-C5-O7-H20 -53°; C4-C5-C8-C9 58°,0.045
5,C1-C2-C4-C5 77°; C2-C4-C5-N6 170°; C4-C5-N6-H18 179°; C4-C5-O7-H20 180°; C4-C5-C8-C9 -179°,0.080

### C=C(C)C[C@@](N)(O)[SiH3]

conformer,shape,ΔE (eV)
1,C1-C2-C4-C5 88°; C2-C4-C5-N6 -66°; C4-C5-N6-H16 174°; C4-C5-O7-H18 -74°,0.000
2,C1-C2-C4-C5 -110°; C2-C4-C5-N6 168°; C4-C5-N6-H16 171°; C4-C5-O7-H18 -58°,0.003
3,C1-C2-C4-C5 94°; C2-C4-C5-N6 -53°; C4-C5-N6-H16 38°; C4-C5-O7-H18 -161°,0.014
4,C1-C2-C4-C5 109°; C2-C4-C5-N6 73°; C4-C5-N6-H16 172°; C4-C5-O7-H18 -51°,0.025
5,C1-C2-C4-C5 -113°; C2-C4-C5-N6 173°; C4-C5-N6-H16 -77°; C4-C5-O7-H18 -159°,0.050

### C=C[C@@](C)(N)O

conformer,shape,ΔE (eV)
1,C1-C2-C3-C4 126°; C2-C3-N5-H13 61°; C2-C3-O6-H15 66°,0.000
2,C1-C2-C3-C4 124°; C2-C3-N5-H13 44°; C2-C3-O6-H15 -162°,0.016
3,C1-C2-C3-C4 -101°; C2-C3-N5-H13 -174°; C2-C3-O6-H15 172°,0.026
4,C1-C2-C3-C4 -4°; C2-C3-N5-H13 -54°; C2-C3-O6-H15 -71°,0.052
5,C1-C2-C3-C4 131°; C2-C3-N5-H13 55°; C2-C3-O6-H15 58°,0.154